**Geometry, calculated (gas phase, Å, at the energy minimum)**

20
C6H10FNS2
F -0.035 -0.425 2.292
H 1.673 1.742 2.779
C -0.636 0.365 -1.377
H 0.383 -2.822 -0.394
H 0.973 -0.981 -1.995
N -1.203 0.784 -0.109
H -0.923 -1.759 0.328
H -0.136 1.193 -1.900
H -1.952 1.443 -0.267
H -2.351 -1.181 -1.798
C 0.692 0.206 1.287
S 2.241 0.819 1.993
C -0.171 1.340 0.752
C 0.028 -1.827 -0.179
H 2.085 -1.126 0.217
H 0.480 2.048 0.224
H -0.634 1.847 1.596
C 1.054 -0.800 0.215
C 0.371 -0.729 -1.135
S -1.940 -0.137 -2.528

Structure: F[C@]1(S)CN[C@H](S)[C@@H]2C[C@@H]21